Distorted molecules, computed positions (Å) and forces (meV/Å, ±9). Atoms in the order of the SMILES, hydrogens last

**C[Si](C)(C)C[C@@H](CC=O)C(F)F**

Energy above the relaxed shape: 8627 meV

atom  x (Å)   y (Å)   z (Å)   Fx (meV/Å)  Fy (meV/Å)  Fz (meV/Å)
C1    -1.128  -0.818  -2.653  -1510       -4809       -7523
Si2   -0.976  -0.026  -1.211  4875        6818        -137
C3    -2.206  -0.189  -0.121  -7477       -1293       2980
C4    -0.868  1.997   -1.875  14543       -7047       9256
C5    0.492   -0.558  -0.269  2815        4218        -1481
C6    0.908   0.257   1.029   -2032       -3497       -2533
C7    1.633   -0.706  1.788   3786        -5606       7210
C8    0.866   -1.967  2.588   -6487       4170        -1748
O9    -0.477  -1.841  2.421   6699        -1922       1440
C10   1.840   1.372   0.842   -6794       4425        -2083
F11   2.891   1.099   0.168   4053        -1331       307
F12   1.834   1.988   2.058   2239        191         550
H13   -0.150  -0.609  -3.358  -2625       -732        1628
H14   -2.190  -0.548  -3.300  3178        -709        1783
H15   -1.213  -1.981  -2.387  298         2048        -1095
H16   -2.555  -1.204  0.165   786         98          -378
H17   -2.428  0.320   0.777   1088        911         1340
H18   -3.153  0.166   -0.585  257         -175        -597
H19   -1.559  2.171   -2.319  -14519      3889        -9596
H20   0.089   2.328   -2.256  -28         -156        -209
H21   -0.944  2.237   -0.881  -274        1858        2336
H22   0.183   -1.492  -0.012  -64         -2949       902
H23   1.400   -0.474  -0.903  -473        -1004       102
H24   -0.092  0.363   1.447   503         1291        864
H25   2.243   -0.275  2.697   -1391       -165        -1101
H26   2.499   -1.368  1.515   -510        1093        -1719
H27   1.376   -2.692  3.336   -830        1028        -1443
H28   1.382   2.161   0.161   -109        -644        946

Bond to hydrogen, length, relaxed length, force on H away from its neighbour:
C1–H13 1.224 1.091 -3161
C1–H14 1.273 1.091 -3709
C1–H15 1.196 1.093 -2256
C3–H16 1.111 1.090 -434
C3–H17 1.056 1.092 1350
C3–H18 1.113 1.092 -26
C4–H19 0.840 1.090 17830
C4–H20 1.082 1.091 1
C4–H21 1.025 1.091 2720
C5–H22 1.017 1.093 2956
C5–H23 1.111 1.094 -521
C6–H24 1.089 1.094 -5
C7–H25 1.176 1.094 -1632
C7–H26 1.124 1.093 -619
C8–H27 1.160 1.105 -1938
C10–H28 1.138 1.088 -968

**CC(=O)CC(O)(O)Cc1cccs1**

Energy above the relaxed shape: 435 meV

atom  x (Å)   y (Å)   z (Å)   Fx (meV/Å)  Fy (meV/Å)  Fz (meV/Å)
C1    0.321   3.065   2.027   1989        -560        1864
C2    0.955   1.925   1.262   1003        671         -1993
O3    2.158   1.904   0.938   -1909       -48         1004
C4    -0.008  0.912   0.649   -1076       -466        1487
C5    0.137   0.774   -0.847  130         -11         -869
O6    -0.126  2.077   -1.358  39          -41         -551
O7    1.426   0.374   -1.227  98          349         533
C8    -0.843  -0.239  -1.490  1096        -270        1079
C9    -0.750  -1.618  -0.850  -501        2364        -1291
C10   0.259   -2.473  -0.940  2209        -2549       347
C11   0.029   -3.692  -0.168  -1017       1776        -416
C12   -1.199  -3.669  0.458   922         356         -526
S13   -1.995  -2.187  0.111   -1246       -553        841
H14   -0.325  3.631   1.396   -504        258         -582
H15   -0.273  2.606   2.857   378         620         -520
H16   1.160   3.726   2.428   -1294       -845        -395
H17   0.173   -0.064  1.139   3           305         -348
H18   -1.079  1.173   0.900   1138        -114        -306
H19   0.172   2.085   -2.286  -164        -54         660
H20   2.025   0.872   -0.629  -115        -326        -342
H21   -0.597  -0.236  -2.542  128         -326        -329
H22   -1.825  0.149   -1.397  -974        393         157
H23   1.202   -2.302  -1.481  -754        41          280
H24   0.740   -4.463  -0.092  588         -866        92
H25   -1.631  -4.410  1.098   -166        -103        123

Bond to hydrogen, length, relaxed length, force on H away from its neighbour:
C1–H14 1.066 1.090 787
C1–H15 1.119 1.091 -841
C1–H16 1.141 1.084 -1580
C4–H17 1.107 1.090 -422
C4–H18 1.131 1.088 -1172
O6–H19 0.975 0.961 -679
O7–H20 0.982 0.970 -444
C8–H21 1.080 1.092 349
C8–H22 1.060 1.088 1060
C10–H23 1.101 1.078 -777
C11–H24 1.052 1.080 1039
C12–H25 1.070 1.077 212

**CP(C)(=O)c1cccc(F)c1**

Energy above the relaxed shape: 4402 meV

atom  x (Å)   y (Å)   z (Å)   Fx (meV/Å)  Fy (meV/Å)  Fz (meV/Å)
C1    -1.987  -1.534  -0.292  -744        -3219       13882
P2    -0.376  -1.335  0.722   -4474       1350        3331
C3    0.730   -2.435  -0.009  2692        -2627       3407
O4    -0.622  -1.323  2.259   788         -901        -3503
C5    0.050   0.294   0.283   1764        3793        -1887
C6    0.237   0.635   -1.187  962         4603        9507
C7    0.791   1.922   -1.378  -2697       -6864       -5134
C8    0.919   2.784   -0.480  2567        8986        4391
C9    0.781   2.566   0.844   -2249       -3559       3871
F10   0.886   3.417   1.848   865         2171        -296
C11   0.309   1.349   1.361   -930        -4054       -3575
H12   -2.691  -0.876  0.225   234         428         -651
H13   -1.909  -1.485  -1.196  662         430         -10147
H14   -2.395  -2.577  0.197   993         1989        -1850
H15   1.771   -2.205  0.558   -2176       -820        -1540
H16   0.388   -3.523  0.242   733         1924        -340
H17   0.809   -2.344  -1.043  251         338         -1691
H18   0.298   -0.058  -1.840  -161        -4542       -4623
H19   0.872   2.161   -2.375  691         851         -2054
H20   1.251   3.857   -0.706  -450        -1604       30
H21   0.049   0.924   2.381   678         1325        -1131

Bond to hydrogen, length, relaxed length, force on H away from its neighbour:
C1–H12 1.094 1.088 -201
C1–H13 0.909 1.088 10175
C1–H14 1.222 1.089 -2769
C3–H15 1.208 1.088 -2755
C3–H16 1.168 1.090 -2080
C3–H17 1.041 1.089 1728
C6–H18 0.954 1.082 6453
C7–H19 1.028 1.080 2243
C8–H20 1.146 1.079 -1639
C11–H21 1.135 1.081 -1668

**C#CCc1cccc(OP(=O)(OC)OC)c1**

Energy above the relaxed shape: 373 meV

atom  x (Å)   y (Å)   z (Å)   Fx (meV/Å)  Fy (meV/Å)  Fz (meV/Å)
C1    -5.156  -0.317  -2.542  -28         4           -19
C2    -4.257  -0.514  -1.764  -2          4           -3
C3    -3.168  -0.753  -0.823  -1          4           -2
C4    -2.005  0.212   -0.935  15          9           0
C5    -1.901  1.144   -1.961  -26         -7          -12
C6    -0.799  1.993   -2.028  -18         -23         13
C7    0.208   1.918   -1.077  18          18          -1
C8    0.089   0.985   -0.058  -3          1           4
O9    1.092   0.971   0.909   -6          5           -8
P10   1.895   -0.348  1.255   43          12          58
O11   1.098   -1.506  1.641   -25         -17         -4
O12   2.895   0.173   2.345   40          -27         -114
C13   2.442   0.264   3.704   3837        -4854       -493
O14   2.799   -0.522  -0.011  10          -5          -35
C15   3.480   -1.770  -0.205  11          -15         -18
C16   -1.001  0.136   0.031   -5          3           -18
H17   -5.955  -0.150  -3.222  25          -4          17
H18   -2.796  -1.769  -0.968  3           -10         3
H19   -3.565  -0.716  0.193   1           3           2
H20   -2.684  1.207   -2.705  18          -1          19
H21   -0.725  2.715   -2.827  1           13          -14
H22   1.073   2.564   -1.108  -5          -7          1
H23   3.325   0.423   4.311   53          -92         4
H24   1.942   -0.658  3.992   87          -57         9
H25   1.844   1.006   3.796   -4032       5030        583
H26   3.819   -1.776  -1.236  -11         4           22
H27   4.335   -1.831  0.465   1           1           4
H28   2.802   -2.599  -0.023  -2          10          -3
H29   -1.049  -0.585  0.836   -1          -3          4

Bond to hydrogen, length, relaxed length, force on H away from its neighbour:
C1–H17 1.062 1.062 -30
C3–H18 1.092 1.092 10
C3–H19 1.091 1.091 2
C5–H20 1.082 1.082 -26
C6–H21 1.079 1.079 19
C7–H22 1.080 1.080 -8
C13–H23 1.083 1.083 32
C13–H24 1.088 1.088 11
C13–H25 0.957 1.088 6473
C15–H26 1.085 1.085 -24
C15–H27 1.088 1.088 3
C15–H28 1.086 1.086 -7
C16–H29 1.082 1.082 5

**COCc1nccc([C@@H]2CO2)n1**

Energy above the relaxed shape: 1217 meV

atom  x (Å)   y (Å)   z (Å)   Fx (meV/Å)  Fy (meV/Å)  Fz (meV/Å)
C1    -0.532  -2.203  2.617   39          -922        -287
O2    -1.525  -1.447  2.030   -2227       351         -192
C3    -1.359  -0.054  2.076   1813        -303        863
C4    -0.311  0.283   1.075   503         2526        -3230
N5    1.016   0.405   1.398   -2818       -781        -56
C6    1.827   0.716   0.394   4260        -416        2780
C7    1.494   0.952   -0.891  -1315       -460        -200
C8    0.137   0.835   -1.156  -1680       317         538
C9    -0.371  1.083   -2.540  -3416       1341        3744
C10   0.023   0.300   -3.620  -797        670         -2573
O11   0.535   1.668   -3.400  -459        37          -1203
N12   -0.833  0.610   -0.214  2672        -1067       1300
H13   -0.256  -1.838  3.585   -67         65          876
H14   0.340   -2.132  2.011   1042        -318        -451
H15   -0.901  -3.248  2.633   331         668         195
H16   -2.287  0.459   1.875   -190        -178        -199
H17   -0.939  0.260   3.047   -423        -123        9
H18   2.955   0.707   0.797   -2433       342         -1388
H19   2.172   1.180   -1.666  662         220         -546
H20   -1.491  1.417   -2.460  2170        -185        -544
H21   -0.690  0.153   -4.451  711         204         410
H22   0.793   -0.357  -3.493  1620        -1986       157

Bond to hydrogen, length, relaxed length, force on H away from its neighbour:
C1–H13 1.071 1.094 797
C1–H14 1.064 1.091 1089
C1–H15 1.108 1.085 -737
C3–H16 1.079 1.087 116
C3–H17 1.104 1.094 -188
C6–H18 1.198 1.082 -2761
C7–H19 1.055 1.080 874
C9–H20 1.171 1.082 -2165
C10–H21 1.105 1.081 -794
C10–H22 1.020 1.084 2521

**F[C@@H]1[C@H]2C=C[C@@H]12**

Energy above the relaxed shape: 294 meV

atom  x (Å)   y (Å)   z (Å)   Fx (meV/Å)  Fy (meV/Å)  Fz (meV/Å)
F1    0.618   -0.812  2.201   -104        64          205
C2    0.380   -0.005  1.131   226         -972        -725
C3    -0.787  -0.398  0.264   742         -455        -105
C4    -0.895  0.647   -0.816  462         -403        135
C5    0.369   0.456   -1.242  397         -906        284
C6    0.691   -0.691  -0.227  -3603       6049        533
H7    0.606   1.034   1.338   93          -8          -101
H8    -1.485  -1.155  0.579   -84         58          62
H9    -1.639  1.403   -1.015  41          12          48
H10   1.019   1.002   -1.910  -20         16          -29
H11   1.164   -1.556  -0.313  1847        -3456       -306

Bond to hydrogen, length, relaxed length, force on H away from its neighbour:
C2–H7 1.083 1.083 -8
C3–H8 1.077 1.077 32
C4–H9 1.079 1.079 -29
C5–H10 1.080 1.080 14
C6–H11 0.990 1.077 3930

**CS(=O)(=O)C(O)(O)Cc1ccc(F)cc1**

Energy above the relaxed shape: 676 meV

atom  x (Å)   y (Å)   z (Å)   Fx (meV/Å)  Fy (meV/Å)  Fz (meV/Å)
C1    1.706   -1.204  -0.754  864         782         619
S2    0.181   -2.032  -1.011  -1308       2326        -3253
O3    -0.413  -1.449  -2.231  816         -880        1785
O4    0.381   -3.443  -0.969  256         -1153       431
C5    -0.943  -1.676  0.388   530         1566        418
O6    -0.109  -1.599  1.514   372         -3095       1133
O7    -1.854  -2.669  0.398   -618        -402        298
C8    -1.667  -0.330  0.286   -445        -1256       980
C9    -0.790  0.816   0.288   1972        3882        -2514
C10   -0.549  1.547   -0.965  -272        -857        703
C11   0.314   2.672   -1.042  -1328       -1670       82
C12   0.888   3.071   0.139   944         910         -3
F13   1.741   4.136   0.065   -365        -452        294
C14   0.686   2.458   1.369   -255        222         -2212
C15   -0.149  1.368   1.399   -516        -637        -255
H16   2.172   -1.585  0.166   -127        44          -401
H17   2.342   -1.440  -1.635  -580        153         531
H18   1.560   -0.095  -0.632  -52         -1183       -342
H19   0.077   -2.574  1.794   -397        2571        -629
H20   -1.408  -3.462  0.098   85          -669        -189
H21   -2.237  -0.351  -0.612  -615        -57         -596
H22   -2.334  -0.268  1.167   149         -358        -448
H23   -1.040  1.162   -1.886  479         371         773
H24   0.498   3.156   -1.993  47          81          245
H25   1.203   2.835   2.191   543         419         1343
H26   -0.312  0.914   2.329   -178        -656        1208

Bond to hydrogen, length, relaxed length, force on H away from its neighbour:
C1–H16 1.099 1.084 -405
C1–H17 1.112 1.088 -785
C1–H18 1.125 1.086 -1196
O6–H19 1.031 0.962 -2673
O7–H20 0.958 0.970 653
C8–H21 1.064 1.088 834
C8–H22 1.107 1.092 -466
C10–H23 1.112 1.081 -980
C11–H24 1.083 1.080 -171
C14–H25 1.042 1.080 1481
C15–H26 1.048 1.080 1384